**Heats of reaction, computed (isolated molecules, 298.15 K, from a machine-learned potential, ±0.04 eV)**

reaction	reaction enthalpy (eV)	Gibbs energy of reaction (eV)
C=C(C)c1cc(=O)c2ccccc2o1 + Cl (hydrogen chloride) = CC(CCl)c1cc(=O)c2ccccc2o1	-0.471	-0.006
C=C(C)c1cc(=O)c2ccccc2o1 + [H][H] (hydrogen) = CC(C)c1cc(=O)c2ccccc2o1	-1.181	-0.816
C=C(C)c1cc(=O)c2ccccc2o1 + ClCl (chlorine) = C=C(C)c1cc(=O)c2ccc(Cl)cc2o1 + Cl (hydrogen chloride)	-1.250	-1.229
C=C(C)c1cc(=O)c2ccccc2o1 + C=CC=C (1,3-butadiene) = CC1(c2cc(=O)c3ccccc3o2)CC=CCC1	-1.609	-0.938
CCc1cc(=O)c2ccccc2o1 + O[N+](=O)[O-] (nitric acid) = CCc1cc(=O)c2ccc([N+](=O)[O-])cc2o1 + O (water)	-1.246	-1.176
CCc1cc(=O)c2ccccc2o1 + ClCl (chlorine) = O=c1cc(CCCl)oc2ccccc12 + Cl (hydrogen chloride)	-1.196	-1.152
CCc1cc(=O)c2ccccc2o1 + ClCl (chlorine) = CCc1cc(=O)c2cc(Cl)ccc2o1 + Cl (hydrogen chloride)	-1.233	-1.210
CCc1cc(=O)c2ccccc2o1 + ClCl (chlorine) = CCc1oc2ccccc2c(=O)c1Cl + Cl (hydrogen chloride)	-1.123	-1.097
CN(C)c1cc(=O)c2ccccc2o1 + ClCl (chlorine) = CN(CCl)c1cc(=O)c2ccccc2o1 + Cl (hydrogen chloride)	-1.365	-1.308
CN(C)c1cc(=O)c2ccccc2o1 + O[N+](=O)[O-] (nitric acid) = CN(C)c1oc2ccccc2c(=O)c1[N+](=O)[O-] + O (water)	-0.917	-0.849
CN(C)c1cc(=O)c2ccccc2o1 + ClCl (chlorine) = CN(C)c1cc(=O)c2ccc(Cl)cc2o1 + Cl (hydrogen chloride)	-1.257	-1.235
CN(C)c1cc(=O)c2ccccc2o1 + ClCl (chlorine) = CN(C)c1cc(=O)c2cc(Cl)ccc2o1 + Cl (hydrogen chloride)	-1.239	-1.217
COCc1cc(=O)c2ccccc2o1 + O[N+](=O)[O-] (nitric acid) = COCc1cc(=O)c2cc([N+](=O)[O-])ccc2o1 + O (water)	-1.264	-1.197
COCc1cc(=O)c2ccccc2o1 + C (methane) = COC (dimethyl ether) + Cc1cc(=O)c2ccccc2o1	0.101	0.036
COCc1cc(=O)c2ccccc2o1 + O[N+](=O)[O-] (nitric acid) = COCc1cc(=O)c2cccc([N+](=O)[O-])c2o1 + O (water)	-1.023	-0.966
COCc1cc(=O)c2ccccc2o1 + ClCl (chlorine) = COC(Cl)c1cc(=O)c2ccccc2o1 + Cl (hydrogen chloride)	-1.353	-1.309
CP(C)c1cc(=O)c2ccccc2o1 + ClCl (chlorine) = CP(C)c1oc2ccccc2c(=O)c1Cl + Cl (hydrogen chloride)	-1.098	-1.066
CP(C)c1cc(=O)c2ccccc2o1 + ClCl (chlorine) = CP(C)c1cc(=O)c2ccc(Cl)cc2o1 + Cl (hydrogen chloride)	-1.250	-1.230
CP(C)c1cc(=O)c2ccccc2o1 + O[N+](=O)[O-] (nitric acid) = CP(C)c1cc(=O)c2ccc([N+](=O)[O-])cc2o1 + O (water)	-1.237	-1.176
CP(C)c1cc(=O)c2ccccc2o1 + O[N+](=O)[O-] (nitric acid) = CP(C)c1cc(=O)c2cccc([N+](=O)[O-])c2o1 + O (water)	-1.053	-0.988
CS(=O)c1cc(=O)c2ccccc2o1 + ClCl (chlorine) = CS(=O)c1cc(=O)c2c(Cl)cccc2o1 + Cl (hydrogen chloride)	-0.993	-0.970
CS(=O)c1cc(=O)c2ccccc2o1 + ClCl (chlorine) = CS(=O)c1cc(=O)c2cc(Cl)ccc2o1 + Cl (hydrogen chloride)	-1.215	-1.189
CS(=O)c1cc(=O)c2ccccc2o1 + O[N+](=O)[O-] (nitric acid) = CS(=O)c1cc(=O)c2cc([N+](=O)[O-])ccc2o1 + O (water)	-1.221	-1.155
CS(=O)c1cc(=O)c2ccccc2o1 + O[N+](=O)[O-] (nitric acid) = CS(=O)c1oc2ccccc2c(=O)c1[N+](=O)[O-] + O (water)	-0.808	-0.738
CSc1cc(=O)c2ccccc2o1 + O[N+](=O)[O-] (nitric acid) = CSc1cc(=O)c2cccc([N+](=O)[O-])c2o1 + O (water)	-1.057	-0.999
CSc1cc(=O)c2ccccc2o1 + ClCl (chlorine) = CSc1cc(=O)c2cc(Cl)ccc2o1 + Cl (hydrogen chloride)	-1.228	-1.206
CSc1cc(=O)c2ccccc2o1 + ClCl (chlorine) = CSc1oc2ccccc2c(=O)c1Cl + Cl (hydrogen chloride)	-1.149	-1.119
CSc1cc(=O)c2ccccc2o1 + O[N+](=O)[O-] (nitric acid) = CSc1cc(=O)c2c([N+](=O)[O-])cccc2o1 + O (water)	-0.911	-0.853
C[Si](C)(C)c1cc(=O)c2ccccc2o1 + ClCl (chlorine) = C[Si](C)(C)c1oc2ccccc2c(=O)c1Cl + Cl (hydrogen chloride)	-1.137	-1.104
C[Si](C)(C)c1cc(=O)c2ccccc2o1 + O[N+](=O)[O-] (nitric acid) = C[Si](C)(C)c1oc2ccccc2c(=O)c1[N+](=O)[O-] + O (water)	-1.002	-0.929
C[Si](C)(C)c1cc(=O)c2ccccc2o1 + O[N+](=O)[O-] (nitric acid) = C[Si](C)(C)c1cc(=O)c2cc([N+](=O)[O-])ccc2o1 + O (water)	-1.273	-1.205
C[Si](C)(C)c1cc(=O)c2ccccc2o1 + ClCl (chlorine) = C[Si](C)(C)c1cc(=O)c2ccc(Cl)cc2o1 + Cl (hydrogen chloride)	-1.205	-1.184
N#Cc1cc(=O)c2ccccc2o1 + O[N+](=O)[O-] (nitric acid) = N#Cc1cc(=O)c2c([N+](=O)[O-])cccc2o1 + O (water)	-0.862	-0.805
N#Cc1cc(=O)c2ccccc2o1 + C (methane) = C#N (hydrogen cyanide) + Cc1cc(=O)c2ccccc2o1	-0.054	-0.074
N#Cc1cc(=O)c2ccccc2o1 + ClCl (chlorine) = N#Cc1cc(=O)c2cccc(Cl)c2o1 + Cl (hydrogen chloride)	-1.128	-1.107
N#Cc1cc(=O)c2ccccc2o1 + O[N+](=O)[O-] (nitric acid) = N#Cc1oc2ccccc2c(=O)c1[N+](=O)[O-] + O (water)	-0.718	-0.674
NC(=O)c1cc(=O)c2ccccc2o1 + O (water) = N (ammonia) + O=C(O)c1cc(=O)c2ccccc2o1	0.202	0.215
NC(=O)c1cc(=O)c2ccccc2o1 + O[N+](=O)[O-] (nitric acid) = NC(=O)c1oc2ccccc2c(=O)c1[N+](=O)[O-] + O (water)	-0.752	-0.689
NC(=O)c1cc(=O)c2ccccc2o1 + C (methane) = Cc1cc(=O)c2ccccc2o1 + NC=O (formamide)	0.184	0.080
NC(=O)c1cc(=O)c2ccccc2o1 + ClCl (chlorine) = NC(=O)c1cc(=O)c2cc(Cl)ccc2o1 + Cl (hydrogen chloride)	-1.217	-1.192
NCc1cc(=O)c2ccccc2o1 + O[N+](=O)[O-] (nitric acid) = NCc1oc2ccccc2c(=O)c1[N+](=O)[O-] + O (water)	-0.961	-0.892
NCc1cc(=O)c2ccccc2o1 + ClCl (chlorine) = NCc1cc(=O)c2cc(Cl)ccc2o1 + Cl (hydrogen chloride)	-1.227	-1.205
NCc1cc(=O)c2ccccc2o1 + ClCl (chlorine) = NC(Cl)c1cc(=O)c2ccccc2o1 + Cl (hydrogen chloride)	-1.380	-1.341
NCc1cc(=O)c2ccccc2o1 + O[N+](=O)[O-] (nitric acid) = NCc1cc(=O)c2ccc([N+](=O)[O-])cc2o1 + O (water)	-1.232	-1.172
Nc1cc(=O)c2ccccc2o1 + O[N+](=O)[O-] (nitric acid) = Nc1cc(=O)c2c([N+](=O)[O-])cccc2o1 + O (water)	-0.928	-0.872
Nc1cc(=O)c2ccccc2o1 + ClCl (chlorine) = Nc1cc(=O)c2c(Cl)cccc2o1 + Cl (hydrogen chloride)	-1.001	-0.985
Nc1cc(=O)c2ccccc2o1 + ClCl (chlorine) = Nc1oc2ccccc2c(=O)c1Cl + Cl (hydrogen chloride)	-1.202	-1.176
Nc1cc(=O)c2ccccc2o1 + O[N+](=O)[O-] (nitric acid) = Nc1cc(=O)c2cccc([N+](=O)[O-])c2o1 + O (water)	-1.042	-0.987